Deprotonation enthalpies, computed (isolated molecules, 298.15 K, machine-learned potential, ±0.02 eV)

**CNC(=O)NF**

| ion formed | atom | deprotonation enthalpy (eV) |
| --- | --- | --- |
| CNC(=O)[N-]F | N | 15.001 |
| C[N-]C(=O)NF | N | 15.335 |

**CNC(N)=O**

| ion formed | atom | deprotonation enthalpy (eV) |
| --- | --- | --- |
| C[N-]C(N)=O | N | 15.719 |
| CNC([NH-])=O | N | 15.761 |

**COCNC(=O)NCN**

| ion formed | atom | deprotonation enthalpy (eV) |
| --- | --- | --- |
| COC[N-]C(=O)NCN | N | 15.410 |
| COCNC(=O)[N-]CN | N | 15.503 |
| COCNC(=O)NC[NH-] | N | 16.483 |

**COCNC(=O)NCO**

| ion formed | atom | deprotonation enthalpy (eV) |
| --- | --- | --- |
| COCNC(=O)[N-]CO | N | 15.193 |
| COC[N-]C(=O)NCO | N | 15.203 |
| COCNC(=O)NC[O-] | O | 15.472 |